One bond to hydrogen stretched or pressed, computed positions (Å) and forces (eV/Å, ±0.009). Atoms in the order of the SMILES, hydrogens last

| molecule | bond | relaxed length (Å) | length (Å) | force on H, away from its neighbour (eV/Å) | energy above the relaxed shape (eV) |
| --- | --- | --- | --- | --- | --- |
| CC(=S)C(C)C | C6–H14 | 1.089 | 0.959 | 6.383 | 0.367 |
| COc1ccc(CNC(=O)CBr)cc1 | C4–H18 | 1.079 | 0.992 | 3.959 | 0.157 |

CC(=S)C(C)C

| atom | x (Å) | y (Å) | z (Å) | Fx (eV/Å) | Fy (eV/Å) | Fz (eV/Å) |
| --- | --- | --- | --- | --- | --- | --- |
| C1 | -1.573 | 1.187 | 0.927 | 0.026 | -0.003 | 0.021 |
| C2 | -0.214 | 0.564 | 0.861 | -0.040 | -0.006 | -0.007 |
| S3 | 0.882 | 0.740 | 2.046 | 0.003 | -0.001 | 0.011 |
| C4 | 0.068 | -0.245 | -0.391 | 0.006 | 0.052 | 0.099 |
| C5 | 0.349 | -1.705 | -0.042 | 0.000 | 0.021 | 0.003 |
| C6 | 1.233 | 0.357 | -1.175 | -0.885 | 3.168 | 5.114 |
| H7 | -1.713 | 1.751 | 1.844 | -0.005 | 0.002 | -0.006 |
| H8 | -1.713 | 1.843 | 0.064 | -0.002 | -0.002 | -0.003 |
| H9 | -2.333 | 0.406 | 0.853 | -0.005 | -0.002 | -0.006 |
| H10 | -0.829 | -0.203 | -1.014 | -0.003 | 0.005 | -0.005 |
| H11 | 1.245 | -1.771 | 0.573 | 0.007 | -0.002 | 0.000 |
| H12 | -0.478 | -2.149 | 0.512 | -0.002 | -0.002 | -0.010 |
| H13 | 0.503 | -2.284 | -0.952 | 0.004 | -0.013 | -0.007 |
| H14 | 1.377 | -0.140 | -1.982 | 0.936 | -3.322 | -5.369 |
| H15 | 1.039 | 1.396 | -1.440 | -0.004 | 0.043 | 0.090 |
| H16 | 2.139 | 0.321 | -0.572 | -0.034 | 0.060 | 0.076 |

COc1ccc(CNC(=O)CBr)cc1

| atom | x (Å) | y (Å) | z (Å) | Fx (eV/Å) | Fy (eV/Å) | Fz (eV/Å) |
| --- | --- | --- | --- | --- | --- | --- |
| C1 | 3.338 | -1.459 | -2.617 | -0.027 | 0.019 | -0.036 |
| O2 | 2.227 | -2.208 | -2.163 | 0.024 | 0.000 | 0.000 |
| C3 | 1.213 | -1.515 | -1.582 | -0.102 | -0.005 | 0.040 |
| C4 | 1.195 | -0.131 | -1.423 | -2.839 | -2.185 | 1.177 |
| C5 | 0.098 | 0.478 | -0.819 | -0.058 | -0.055 | 0.027 |
| C6 | -0.982 | -0.273 | -0.367 | -0.034 | 0.003 | 0.016 |
| C7 | -2.146 | 0.397 | 0.312 | 0.000 | 0.015 | 0.018 |
| N8 | -1.847 | 0.807 | 1.678 | 0.001 | 0.036 | -0.022 |
| C9 | -1.369 | 2.033 | 1.949 | -0.009 | -0.058 | -0.011 |
| O10 | -1.215 | 2.914 | 1.118 | 0.005 | 0.014 | -0.007 |
| C11 | -0.998 | 2.366 | 3.382 | 0.022 | 0.004 | 0.014 |
| Br12 | -1.242 | 0.962 | 4.703 | 0.000 | 0.002 | -0.002 |
| C13 | -0.948 | -1.658 | -0.535 | 0.030 | 0.017 | -0.014 |
| C14 | 0.135 | -2.279 | -1.136 | -0.005 | -0.031 | 0.002 |
| H15 | 3.819 | -0.929 | -1.794 | 0.003 | 0.009 | 0.019 |
| H16 | 3.043 | -0.742 | -3.387 | 0.004 | -0.023 | 0.024 |
| H17 | 4.031 | -2.179 | -3.040 | -0.008 | 0.016 | 0.007 |
| H18 | 1.949 | 0.431 | -1.739 | 3.017 | 2.232 | -1.262 |
| H19 | 0.084 | 1.553 | -0.695 | 0.002 | -0.006 | -0.004 |
| H20 | -3.003 | -0.275 | 0.344 | 0.002 | 0.001 | -0.001 |
| H21 | -2.435 | 1.299 | -0.224 | 0.000 | -0.006 | 0.005 |
| H22 | -1.849 | 0.124 | 2.415 | 0.002 | -0.010 | 0.005 |
| H23 | 0.051 | 2.638 | 3.409 | -0.019 | 0.000 | 0.000 |
| H24 | -1.600 | 3.208 | 3.705 | -0.003 | 0.007 | 0.005 |
| H25 | -1.782 | -2.261 | -0.197 | -0.003 | 0.003 | 0.004 |
| H26 | 0.165 | -3.350 | -1.272 | -0.003 | 0.000 | -0.001 |